**Heats of reaction, calculated (isolated molecules, 298.15 K, ±0.019 to 0.05 eV)**

reaction	ΔH (eV)
O=C(NCBr)c1cccc(S)c1 + nitric acid, O[N+](=O)[O-] ⇌ O=C(NCBr)c1ccc([N+](=O)[O-])c(S)c1 + water, O	-1.111
OCCCBr + hydrogen chloride, Cl ⇌ OCCCCl + hydrogen bromide, Br	0.095
c1ccc2nc(CCCOc3nnsn3)ncc2c1 + chlorine, ClCl ⇌ Clc1ccc2nc(CCCOc3nnsn3)ncc2c1 + hydrogen chloride, Cl	-1.139
COC(=O)c1ccc2cc(S(C)(=O)=O)oc2c1 + chlorine, ClCl ⇌ COC(=O)c1ccc2cc(S(=O)(=O)CCl)oc2c1 + hydrogen chloride, Cl	-0.980